Computed isomers (gas phase, 298.15 K):

C14H14O3 (±1.1 kJ/mol):

isomer: relative enthalpy (kJ/mol)
- C#CC/C=C/C(=O)OCc1ccc(OC)cc1: 0.0
- C#CC/C=C\C(=O)OCc1ccc(OC)cc1: 6.1

C12H18ClN (±3 kJ/mol):

- CC(C)c1cc(Cl)nc(C(C)(C)C)c1: 0.0
- CC(C)(C)[C@H](Cl)CCc1ccncc1: 21.2
- CC(C)C[C@H](CN)c1ccc(Cl)cc1: 35.5
- Cc1ccc([C@H](Cl)CCN(C)C)cc1: 70.2
- CN(C)CC[C@H](Cl)Cc1ccccc1: 78.8

C13H17NS (±1 kJ/mol):

- c1ccc2c(c1)CCN[C@H]1SCCC[C@@H]21: 0.0
- c1ccc2c(c1)CCN[C@H]1SCCC[C@H]21: 14.4

C8H16O2S (±0.9 kJ/mol):

- C[S@](=O)[C@@H]1CC[C@@H](CO)CC1: 0.0
- C[S@](=O)[C@@H]1CC[C@H](CO)CC1: 6.6

C10H8BrN (±0.9 kJ/mol):

- N#Cc1ccc([C@H]2C[C@@H]2Br)cc1: 0.0
- N#Cc1ccc([C@H]2C[C@H]2Br)cc1: 1.5

C15H21NO2S2 (±1.3 kJ/mol):

- O=S(=O)(N[C@H]1CC[C@H]2CSCC[C@@H]2C1)c1ccccc1: 0.0
- O=S(=O)(N[C@H]1CC[C@@H]2CSCC[C@H]2C1)c1ccccc1: 1.0
- O=S(=O)(N[C@H]1CC[C@H]2CSCC[C@H]2C1)c1ccccc1: 23.6
- O=S(=O)(N[C@H]1CC[C@@H]2CSCC[C@@H]2C1)c1ccccc1: 41.1

C11H9F3N2 (±1.1 kJ/mol):

- N#C[C@H]1C[C@H]1Cc1cnccc1C(F)(F)F: 0.0
- N#C[C@H]1C[C@@H]1Cc1cnccc1C(F)(F)F: 3.6

C5H7ClF3NO (±0.9 kJ/mol):

- N[C@]1(Cl)CC[C@@H]1OC(F)(F)F: 0.0
- N[C@]1(Cl)CC[C@H]1OC(F)(F)F: 2.7